**Reaction energies (calculated, isolated molecules, 298.15 K, from a machine-learned potential, ±0.7 kcal/mol)**

reaction,type,ΔH (kcal/mol),Gibbs energy of reaction (kcal/mol)
C=CSC(C=C)c1ccncc1 + C (methane) → C=C (ethylene) + C=CSC(C)c1ccncc1,exchange of groups with methane,4.2,3.3